Calculated reaction thermochemistry (isolated molecules, 298.15 K, ±0.03 eV)

reaction	type	ΔH (eV)	Gibbs energy of reaction (eV)	log10 K
Cc1cc(B(O)O)co1 + chlorine (ClCl) → OB(O)c1coc(CCl)c1 + hydrogen chloride (Cl)	chlorination of a saturated carbon	-1.124	-1.100	18.6
Cc1cc(B(O)O)co1 + chlorine (ClCl) → Cc1cc(B(O)O)c(Cl)o1 + hydrogen chloride (Cl)	chlorination of the aromatic ring	-1.348	-1.312	22.2
Cc1cc(B(O)O)co1 + chlorine (ClCl) → Cc1occ(B(O)O)c1Cl + hydrogen chloride (Cl)	chlorination of the aromatic ring	-1.149	-1.126	19.0
Cc1cc(B(O)O)co1 + nitric acid (O[N+](=O)[O-]) → Cc1cc(B(O)O)c([N+](=O)[O-])o1 + water (O)	nitration of the aromatic ring with nitric acid	-1.408	-1.311	22.2